Enthalpies of isomers, computed (isolated molecules, 298.15 K)

**C8H15BrO (±0.8 kJ/mol)**

isomer,ΔH relative to the lowest isomer listed (kJ/mol)
CC(C)(C)[C@H]1CO[C@@H](Br)C1,2.5
CC(C)(C)[C@H]1CO[C@H](Br)C1,0.0

**C9H12F2N2O2S2 (±1.1 kJ/mol)**

isomer,ΔH relative to the lowest isomer listed (kJ/mol)
NNCOc1ccc(/C=C(/SCO)C(F)F)s1,4.0
NNCOc1ccc(/C=C(\SCO)C(F)F)s1,0.0

**C9H16N2O2 (±2 kJ/mol)**

isomer,ΔH relative to the lowest isomer listed (kJ/mol)
C=C[C@H](N/C=C/C(C)(C)C)[N+](=O)[O-],289.4
C=C[C@H](NC(C)=O)O/C=C/N(C)C,87.6
C=C[C@H](O/C=C\NC(C)=O)N(C)C,77.8
CC(=O)NC/C=C\C(=O)CN(C)C,11.3
CC(=O)NCC(=O)/C=C/CN(C)C,0.0

**C3H9OPS (±1.2 kJ/mol)**

isomer,ΔH relative to the lowest isomer listed (kJ/mol)
OCC[P@H]CS,193.1
CP(C)[C@H](O)S,157.0
OCCC[P@H]S,143.7
CP(C)(=O)CS,0.0

**C7H9NOS (±0.8 kJ/mol)**

isomer,ΔH relative to the lowest isomer listed (kJ/mol)
CSCC(=O)/C=C\CC#N,6.0
CSCC(=O)/C=C/CC#N,0.0

**C11H13ClO2 (±3 kJ/mol)**

isomer,ΔH relative to the lowest isomer listed (kJ/mol)
Cl[C@H](CCOc1ccccc1)[C@@H]1CO1,141.9
O=C(CCl)C[C@H](O)Cc1ccccc1,0.0